Calculated bond strengths (isolated molecules, 298.15 K, from a machine-learned potential, ±0.4 kcal/mol)

**CC(CN)CC(N)=O**

bond	radicals formed	bond dissociation enthalpy (kcal/mol)
C-C	methyl radical ([CH3]) + NC[CH]CC(N)=O	88.1
C-C	C[CH]CC(N)=O + [CH2]N	83.0
C-N	[CH2]C(C)CC(N)=O + amino radical ([NH2])	87.9
C-C	C[CH]CN + [CH2]C(N)=O	87.6
C-C	[CH2]C(C)CN + N[C]=O	89.6
C-N	CC(CN)C[C]=O + amino radical ([NH2])	99.6
C-H	[CH2]C(CN)CC(N)=O + hydrogen atom ([H])	101.5
C-H	C[C](CN)CC(N)=O + hydrogen atom ([H])	95.9
C-H	CC([CH]N)CC(N)=O + hydrogen atom ([H])	93.7
N-H	CC(C[NH])CC(N)=O + hydrogen atom ([H])	101.6
C-H	CC([CH]C(N)=O)CN + hydrogen atom ([H])	95.9
N-H	CC(CN)CC([NH])=O + hydrogen atom ([H])	113.0

**CC(CN)CCC#N**

bond	radicals formed	bond dissociation enthalpy (kcal/mol)
C-C	methyl radical ([CH3]) + N#CCC[CH]CN	88.5
C-C	C[CH]CCC#N + [CH2]N	81.3
C-N	[CH2]C(C)CCC#N + amino radical ([NH2])	86.0
C-C	C[CH]CN + [CH2]CC#N	90.2
C-C	[CH2]C(C)CN + [CH2]C#N	83.9
C-C	[CH2]CC(C)CN + [C]#N	122.0
C-H	[CH2]C(CN)CCC#N + hydrogen atom ([H])	101.6
C-H	C[C](CN)CCC#N + hydrogen atom ([H])	96.6
C-H	CC([CH]N)CCC#N + hydrogen atom ([H])	90.8
N-H	CC(C[NH])CCC#N + hydrogen atom ([H])	100.2
C-H	CC([CH]CC#N)CN + hydrogen atom ([H])	99.0
C-H	CC(CN)C[CH]C#N + hydrogen atom ([H])	92.1

**CC(CN)CCCO**

bond	radicals formed	bond dissociation enthalpy (kcal/mol)
C-C	methyl radical ([CH3]) + NC[CH]CCCO	86.0
C-C	C[CH]CCCO + [CH2]N	82.0
C-N	[CH2]C(C)CCCO + amino radical ([NH2])	87.3
C-C	C[CH]CN + [CH2]CCO	89.5
C-C	[CH2]C(C)CN + [CH2]CO	90.4
C-C	[CH2]CC(C)CN + [CH2]O	87.7
C-O	[CH2]CCC(C)CN + hydroxyl radical ([OH])	96.0
C-H	[CH2]C(CN)CCCO + hydrogen atom ([H])	101.1
C-H	C[C](CN)CCCO + hydrogen atom ([H])	94.0
C-H	CC([CH]N)CCCO + hydrogen atom ([H])	92.0
N-H	CC(C[NH])CCCO + hydrogen atom ([H])	100.7
C-H	CC([CH]CCO)CN + hydrogen atom ([H])	95.8
C-H	CC(CN)C[CH]CO + hydrogen atom ([H])	96.7
C-H	CC(CN)CC[CH]O + hydrogen atom ([H])	97.0
O-H	CC(CN)CCC[O] + hydrogen atom ([H])	106.4

**CC(CN)CCN**

bond	radicals formed	bond dissociation enthalpy (kcal/mol)
C-C	methyl radical ([CH3]) + NC[CH]CCN	88.1
C-C	C[CH]CCN + [CH2]N	80.1
C-N	[CH2]C(C)CCN + amino radical ([NH2])	85.8
C-C	C[CH]CN + [CH2]CN	88.0
C-C	[CH2]C(C)CN + [CH2]N	81.6
C-N	[CH2]CC(C)CN + amino radical ([NH2])	85.2
C-H	[CH2]C(CN)CCN + hydrogen atom ([H])	101.3
C-H	C[C](CN)CCN + hydrogen atom ([H])	97.2
C-H	CC([CH]N)CCN + hydrogen atom ([H])	91.6
N-H	CC(C[NH])CCN + hydrogen atom ([H])	99.1
C-H	CC([CH]CN)CN + hydrogen atom ([H])	99.3
C-H	CC(CN)C[CH]N + hydrogen atom ([H])	91.5
N-H	CC(CN)CC[NH] + hydrogen atom ([H])	99.1

**CC(CN)CF**

bond	radicals formed	bond dissociation enthalpy (kcal/mol)
C-C	methyl radical ([CH3]) + NC[CH]CF	89.6
C-C	C[CH]CF + [CH2]N	81.6
C-N	[CH2]C(C)CF + amino radical ([NH2])	85.8
C-C	C[CH]CN + [CH2]F	91.2
C-F	[CH2]C(C)CN + fluorine atom ([F])	113.3
C-H	[CH2]C(CN)CF + hydrogen atom ([H])	101.6
C-H	C[C](CN)CF + hydrogen atom ([H])	97.5
C-H	CC([CH]N)CF + hydrogen atom ([H])	92.5
N-H	CC(C[NH])CF + hydrogen atom ([H])	98.9
C-H	CC([CH]F)CN + hydrogen atom ([H])	99.6

**CC(CN)CN**

bond	radicals formed	bond dissociation enthalpy (kcal/mol)
C-C	methyl radical ([CH3]) + NC[CH]CN	89.3
C-C	C[CH]CN + [CH2]N	81.6
C-N	[CH2]C(C)CN + amino radical ([NH2])	85.9
C-H	[CH2]C(CN)CN + hydrogen atom ([H])	101.5
C-H	C[C](CN)CN + hydrogen atom ([H])	97.5
C-H	CC([CH]N)CN + hydrogen atom ([H])	91.4
N-H	CC(C[NH])CN + hydrogen atom ([H])	99.2

**CC(CN)CS**

bond	radicals formed	bond dissociation enthalpy (kcal/mol)
C-C	methyl radical ([CH3]) + NC[CH]CS	87.9
C-C	C[CH]CS + [CH2]N	80.5
C-N	[CH2]C(C)CS + amino radical ([NH2])	86.7
C-C	C[CH]CN + [CH2]S	83.4
C-S	[CH2]C(C)CN + sulfanyl radical ([SH])	75.7
C-H	[CH2]C(CN)CS + hydrogen atom ([H])	101.6
C-H	C[C](CN)CS + hydrogen atom ([H])	95.5
C-H	CC([CH]N)CS + hydrogen atom ([H])	92.4
N-H	CC(C[NH])CS + hydrogen atom ([H])	99.5
C-H	CC([CH]S)CN + hydrogen atom ([H])	94.5
S-H	CC(CN)C[S] + hydrogen atom ([H])	86.8

**CC(CN)CS(C)(=O)=O**

bond	radicals formed	bond dissociation enthalpy (kcal/mol)
C-C	methyl radical ([CH3]) + CS(=O)(=O)C[CH]CN	87.4
C-C	C[CH]CS(C)(=O)=O + [CH2]N	80.6
C-N	[CH2]C(C)CS(C)(=O)=O + amino radical ([NH2])	88.1
C-C	C[CH]CN + [CH2]S(C)(=O)=O	93.4
C-S	[CH2]C(C)CN + C[S](=O)=O	73.9
C-S	CC(CN)C[S](=O)=O + methyl radical ([CH3])	71.5
C-H	[CH2]C(CN)CS(C)(=O)=O + hydrogen atom ([H])	102.9
C-H	C[C](CN)CS(C)(=O)=O + hydrogen atom ([H])	94.7
C-H	CC([CH]N)CS(C)(=O)=O + hydrogen atom ([H])	94.0
N-H	CC(C[NH])CS(C)(=O)=O + hydrogen atom ([H])	100.7
C-H	CC([CH]S(C)(=O)=O)CN + hydrogen atom ([H])	100.5
C-H	[CH2]S(=O)(=O)CC(C)CN + hydrogen atom ([H])	104.7